## Vibrations of COC(=O)[C@@H]1C[C@H](NN)CSC[C@H]1Cl, C8H15ClN2O2S, computed (gas phase, harmonic)

Vibrational wavenumbers, cm⁻¹: 30, 50, 81, 91, 107, 145, 156, 181, 190, 212, 230, 258, 265, 304, 340, 349, 380, 428, 444, 491, 518, 555, 681, 721, 748, 763, 789, 817, 857, 875, 917, 926, 958, 968, 1035, 1046, 1066, 1094, 1132, 1153, 1179, 1186, 1195, 1204, 1224, 1231, 1245, 1270, 1275, 1295, 1303, 1327, 1337, 1363, 1394, 1397, 1421, 1454, 1466, 1480, 1493, 1496, 1508, 1520, 1682, 1794, 2934, 3030, 3042, 3053, 3067, 3080, 3093, 3104, 3104, 3123, 3151, 3183, 3433, 3525, 3576
Zero-point energy: 150.9 kcal/mol
Entropy at 298.15 K (vibrations below 60 cm^-1 counted as 60): 517.1 J/(mol K)
Rotational constants (GHz): 0.631, 0.413, 0.276